**Calculated bond dissociation enthalpy by substituent (isolated molecules, 298.15 K, ±0.6 kcal/mol)**

substituent: molecule | product | bond dissociation enthalpy (kcal/mol)
- isopropyl: CC(C)c1ccc(S(C)(=O)=O)cc1 | CC(C)c1[c]cc(S(C)(=O)=O)cc1 + [H] | 112.5
- H: methylsulfonylbenzene, CS(=O)(=O)c1ccccc1 | CS(=O)(=O)c1c[c]ccc1 + [H] | 113.2
- formyl: CS(=O)(=O)c1ccc(C=O)cc1 | CS(=O)(=O)c1c[c]c(C=O)cc1 + [H] | 113.8
- carboxy: CS(=O)(=O)c1ccc(C(=O)O)cc1 | CS(=O)(=O)c1c[c]c(C(=O)O)cc1 + [H] | 114.3
- methylsulfonyl: CS(=O)(=O)c1ccc(S(C)(=O)=O)cc1 | CS(=O)(=O)c1[c]cc(S(C)(=O)=O)cc1 + [H] | 114.8

substituent: molecule, product, bond dissociation enthalpy (kcal/mol)
- phosphono: O=CCCCP(=O)(O)O, O=CC[CH]CP(=O)(O)O + [H], 97.7
- tert-butyl: CC(C)(C)CCCC=O, CC(C)(C)C[CH]CC=O + [H], 98.6
- isopropyl: CC(C)CCCC=O, CC(C)C[CH]CC=O + [H], 98.8
- phenyl: O=CCCCc1ccccc1, O=CC[CH]Cc1ccccc1 + [H], 99.2
- cyano: N#CCCCC=O, N#CC[CH]CC=O + [H], 100.8

- cyclopropyl: O=S(=O)(NCC1CC1)c1cccc(C(F)(F)F)c1, O=S(=O)([N]CC1CC1)c1cccc(C(F)(F)F)c1 + [H], 101.7
- vinyl: C=CCNS(=O)(=O)c1cccc(C(F)(F)F)c1, C=CC[N]S(=O)(=O)c1cccc(C(F)(F)F)c1 + [H], 101.8
- aminomethyl: NCCNS(=O)(=O)c1cccc(C(F)(F)F)c1, NCC[N]S(=O)(=O)c1cccc(C(F)(F)F)c1 + [H], 102.9
- formyl: O=CCNS(=O)(=O)c1cccc(C(F)(F)F)c1, O=CC[N]S(=O)(=O)c1cccc(C(F)(F)F)c1 + [H], 105.1
- fluoro: O=S(=O)(NCF)c1cccc(C(F)(F)F)c1, O=S(=O)([N]CF)c1cccc(C(F)(F)F)c1 + [H], 105.7